Conformers (calculated, isolated molecules, atoms numbered as in the SMILES, hydrogens last, ±0.4 kJ/mol)

O/N=C(/[SiH3])Cc1ccc(C(F)(F)F)cc1

conformer: shape | ΔE (kJ/mol)
- 1: H16-O1-N2-C3 177°; N2-C3-C5-C6 98°; C3-C5-C6-C7 118°; C8-C9-C10-F11 -101° | 0.00
- 2: H16-O1-N2-C3 -177°; N2-C3-C5-C6 -100°; C3-C5-C6-C7 -113°; C8-C9-C10-F11 -109° | 0.00
- 3: H16-O1-N2-C3 177°; N2-C3-C5-C6 97°; C3-C5-C6-C7 -70°; C8-C9-C10-F11 -77° | 0.03
- 4: H16-O1-N2-C3 177°; N2-C3-C5-C6 97°; C3-C5-C6-C7 113°; C8-C9-C10-F11 162° | 0.14
- 5: H16-O1-N2-C3 177°; N2-C3-C5-C6 96°; C3-C5-C6-C7 -78°; C8-C9-C10-F11 -52° | 0.16

O/N=C(\[SiH3])Cc1ccc(C(F)(F)F)cc1

- 1: H16-O1-N2-C3 -179°; N2-C3-C5-C6 113°; C3-C5-C6-C7 -60°; C8-C9-C10-F11 -96° | 0.00
- 2: H16-O1-N2-C3 -179°; N2-C3-C5-C6 113°; C3-C5-C6-C7 -65°; C8-C9-C10-F11 48° | 0.00
- 3: H16-O1-N2-C3 -179°; N2-C3-C5-C6 113°; C3-C5-C6-C7 121°; C8-C9-C10-F11 173° | 0.12
- 4: H16-O1-N2-C3 180°; N2-C3-C5-C6 -111°; C3-C5-C6-C7 -111°; C8-C9-C10-F11 -88° | 0.14
- 5: H16-O1-N2-C3 180°; N2-C3-C5-C6 -1°; C3-C5-C6-C7 92°; C8-C9-C10-F11 -99° | 7.78

O/N=C(/[SiH3])Cc1ccc(F)cc1

- 1: H13-O1-N2-C3 177°; N2-C3-C5-C6 99°; C3-C5-C6-C7 -64° | 0.00
- 2: H13-O1-N2-C3 178°; N2-C3-C5-C6 96°; C3-C5-C6-C7 -71° | 0.08
- 3: H13-O1-N2-C3 -178°; N2-C3-C5-C6 -95°; C3-C5-C6-C7 -101° | 0.21
- 4: H13-O1-N2-C3 178°; N2-C3-C5-C6 109°; C3-C5-C6-C7 111° | 0.38